Bond dissociation enthalpy by substituent (computed, isolated molecules, 298.15 K, ±0.5 kcal/mol)

substituent      molecule                        product                                  bond dissociation enthalpy (kcal/mol)
methyl           CC(=O)NCNC(=O)C(C)N             CC(=O)N[CH]NC(=O)C(C)N + [H]             90.5
hydroxy          CC(=O)NCNC(=O)C(N)O             CC(=O)N[CH]NC(=O)C(N)O + [H]             92.8
ethyl            CCC(N)C(=O)NCNC(C)=O            CCC(N)C(=O)N[CH]NC(C)=O + [H]            90.2
cyclopropyl      CC(=O)NCNC(=O)C(N)C1CC1         CC(=O)N[CH]NC(=O)C(N)C1CC1 + [H]         90.5
acetamido        CC(=O)NCNC(=O)C(N)NC(C)=O       CC(=O)N[CH]NC(=O)C(N)NC(C)=O + [H]       89.3
tert-butyl       CC(=O)NCNC(=O)C(N)C(C)(C)C      CC(=O)N[CH]NC(=O)C(N)C(C)(C)C + [H]      93.8
isopropyl        CC(=O)NCNC(=O)C(N)C(C)C         CC(=O)N[CH]NC(=O)C(N)C(C)C + [H]         91.0
ethynyl          C#CC(N)C(=O)NCNC(C)=O           C#CC(N)C(=O)N[CH]NC(C)=O + [H]           90.7
carboxy          CC(=O)NCNC(=O)C(N)C(=O)O        CC(=O)N[CH]NC(=O)C(N)C(=O)O + [H]        96.0
acetyl           CC(=O)NCNC(=O)C(N)C(C)=O        CC(=O)N[CH]NC(=O)C(N)C(C)=O + [H]        90.1
mercapto         CC(=O)NCNC(=O)C(N)S             CC(=O)N[CH]NC(=O)C(N)S + [H]             96.3
H                CC(=O)NCNC(=O)CN                CC(=O)N[CH]NC(=O)CN + [H]                93.7
trifluoromethyl  CC(=O)NCNC(=O)C(N)C(F)(F)F      CC(=O)N[CH]NC(=O)C(N)C(F)(F)F + [H]      91.3
benzyl           CC(=O)NCNC(=O)C(N)Cc1ccccc1     CC(=O)N[CH]NC(=O)C(N)Cc1ccccc1 + [H]     92.9
amino            CC(=O)NCNC(=O)C(N)N             CC(=O)N[CH]NC(=O)C(N)N + [H]             90.5
phenoxy          CC(=O)NCNC(=O)C(N)Oc1ccccc1     CC(=O)N[CH]NC(=O)C(N)Oc1ccccc1 + [H]     93.3
vinyl            C=CC(N)C(=O)NCNC(C)=O           C=CC(N)C(=O)N[CH]NC(C)=O + [H]           91.7
methylsulfonyl   CC(=O)NCNC(=O)C(N)S(C)(=O)=O    CC(=O)N[CH]NC(=O)C(N)S(C)(=O)=O + [H]    93.3
methoxycarbonyl  COC(=O)C(N)C(=O)NCNC(C)=O       COC(=O)C(N)C(=O)N[CH]NC(C)=O + [H]       90.4
formyl           CC(=O)NCNC(=O)C(N)C=O           CC(=O)N[CH]NC(=O)C(N)C=O + [H]           90.3
chloro           CC(=O)NCNC(=O)C(N)Cl            CC(=O)N[CH]NC(=O)C(N)Cl + [H]            92.8
carbamoyl        CC(=O)NCNC(=O)C(N)C(N)=O        CC(=O)N[CH]NC(=O)C(N)C(N)=O + [H]        91.0
cyano            CC(=O)NCNC(=O)C(N)C#N           CC(=O)N[CH]NC(=O)C(N)C#N + [H]           91.5
phenyl           CC(=O)NCNC(=O)C(N)c1ccccc1      CC(=O)N[CH]NC(=O)C(N)c1ccccc1 + [H]      91.1
nitro            CC(=O)NCNC(=O)C(N)[N+](=O)[O-]  CC(=O)N[CH]NC(=O)C(N)[N+](=O)[O-] + [H]  95.2
dimethylamino    CC(=O)NCNC(=O)C(N)N(C)C         CC(=O)N[CH]NC(=O)C(N)N(C)C + [H]         91.4
fluoro           CC(=O)NCNC(=O)C(N)F             CC(=O)N[CH]NC(=O)C(N)F + [H]             92.1
hydroxymethyl    CC(=O)NCNC(=O)C(N)CO            CC(=O)N[CH]NC(=O)C(N)CO + [H]            93.8
aminomethyl      CC(=O)NCNC(=O)C(N)CN            CC(=O)N[CH]NC(=O)C(N)CN + [H]            91.6
methoxy          COC(N)C(=O)NCNC(C)=O            COC(N)C(=O)N[CH]NC(C)=O + [H]            91.0
methylthio       CSC(N)C(=O)NCNC(C)=O            CSC(N)C(=O)N[CH]NC(C)=O + [H]            91.5
acetoxy          CC(=O)NCNC(=O)C(N)OC(C)=O       CC(=O)N[CH]NC(=O)C(N)OC(C)=O + [H]       91.6
bromo            CC(=O)NCNC(=O)C(N)Br            CC(=O)N[CH]NC(=O)C(N)Br + [H]            91.7